**Torsional energies, computed (isolated molecules, the rest relaxed at each angle, atoms numbered as in the SMILES, hydrogens last, ±0.4 kJ/mol)**

CO/C=C/c1ccc(C#N)cc1

C3-C4-C5-C6 angle (degrees),torsional energy (kJ/mol)
0,0
30,0
60,7
90,14
120,7
150,0
180,0
210,0
240,7
270,14
300,7
330,0

O=[N+]([O-])c1ccc(C2=CC2)cc1

O1-N2-C4-C5 angle (degrees),torsional energy (kJ/mol)
0,0
30,4
60,15
90,23
120,15
150,4
180,0
210,4
240,15
270,23
300,15
330,4

Cc1ccc(/C=C/C=O)cc1

C4-C5-C6-C7 angle (degrees),torsional energy (kJ/mol)
0,0
30,3
60,13
90,21
120,12
150,3
180,0
210,3
240,12
270,21
300,13
330,3

C/N=N/CO

N2-N3-C4-O5 angle (degrees),torsional energy (kJ/mol)
0,0
30,5
60,14
90,17
120,13
150,13
180,15
210,13
240,13
270,17
300,14
330,5